# Deprotonation enthalpies (calculated, isolated molecules, 298.15 K, from a machine-learned potential, ±0.4 kcal/mol)

## Nc1ncc(F)[nH]1

ion formed,atom,deprotonation enthalpy (kcal/mol)
Nc1ncc(F)[n-]1,N,339.7

## O=C(O)COC(=O)O

ion formed,atom,deprotonation enthalpy (kcal/mol)
O=C(O)COC(=O)[O-],O,318.9
O=C([O-])COC(=O)O,O,334.9
O=C(O)[CH-]OC(=O)O,C,361.3